Reaction enthalpies from bond strengths, computed (gas phase, 298.15 K, bond dissociation enthalpies in kcal/mol, ±0.5 kcal/mol):

CC(N)(O)CC#N + [H][H] → CC(N)CC#N + O: ΔH -10.9 kcal/mol
  broken: C-O in CC(N)(O)CC#N 95.3, H-H in [H][H] 104.1
  formed: C-H in CC(N)CC#N 91.7, O-H in O 118.6

CC(N)(O)CCl + O → CC(N)(O)C(O)Cl + [H][H]: ΔH 14.9 kcal/mol
  broken: C-H in CC(N)(O)CCl 100.7, O-H in O 118.6
  formed: C-O in CC(N)(O)C(O)Cl 100.3, H-H in [H][H] 104.1

CC(N)(O)Cc1ccncc1 + Cl → CC(N)(O)CCl + c1ccncc1: ΔH 8.2 kcal/mol
  broken: C-C in CC(N)(O)Cc1ccncc1 104.5, Cl-H in Cl 103.0
  formed: C-Cl in CC(N)(O)CCl 87.4, C-H in c1ccncc1 111.9

CC(N)(O)OC(F)(F)F + N → NN + CC(O)OC(F)(F)F: ΔH 35.1 kcal/mol
  broken: N-C in CC(N)(O)OC(F)(F)F 91.1, N-H in N 107.2
  formed: N-N in NN 65.4, C-H in CC(O)OC(F)(F)F 97.8

CC(N)(O)[N+](=O)[O-] + O → OO + CC(N)[N+](=O)[O-]: ΔH 70.9 kcal/mol
  broken: O-C in CC(N)(O)[N+](=O)[O-] 85.3, O-H in O 118.6
  formed: O-O in OO 50.1, C-H in CC(N)[N+](=O)[O-] 82.9

CC(N)(O)c1ccc(C(F)(F)F)cc1 + CCl → CCC(N)(O)c1ccc(C(F)(F)F)cc1 + Cl: ΔH -7.9 kcal/mol
  broken: C-H in CC(N)(O)c1ccc(C(F)(F)F)cc1 102.4, C-Cl in CCl 83.6
  formed: C-C in CCC(N)(O)c1ccc(C(F)(F)F)cc1 90.9, H-Cl in Cl 103.0